Bonds broken and formed (computed, gas phase, 298.15 K, bond dissociation enthalpies in kcal/mol, ±0.5 kcal/mol):

C=CCC(C)(N)C#N + O → N#CO + C=CCC(C)N; broken C-C in C=CCC(C)(N)C#N 112.2, O-H in O 118.6; formed C-O in N#CO 117.6, C-H in C=CCC(C)N 90.6; ΔH 230.8 - 208.2 = 22.6 kcal/mol

CC#CC(C)(N)C#N + BrBr → CC(N)(Br)C#N + CC#CBr; broken C-C in CC#CC(C)(N)C#N 103.3, Br-Br in BrBr 46.0; formed C-Br in CC(N)(Br)C#N 53.3, C-Br in CC#CBr 95.5; ΔH 149.3 - 148.8 = 0.5 kcal/mol

CC#CC(N)(C#N)CC(F)(F)F + OO → NO + CC#CC(O)(C#N)CC(F)(F)F; broken N-C in CC#CC(N)(C#N)CC(F)(F)F 65.3, O-O in OO 50.1; formed N-O in NO 63.6, C-O in CC#CC(O)(C#N)CC(F)(F)F 72.2; ΔH 115.4 - 135.8 = -20.4 kcal/mol